**Calculated torsional energies of FC(F)(F)c1ccc(CC#CCCl)cc1 (isolated molecules, the rest relaxed at each angle, atoms numbered as in the SMILES, hydrogens last, from a machine-learned potential, ±0.004 eV)**

| C7-C8-C9-C10 angle (degrees) | energy (eV) |
| --- | --- |
| -165 | 0.001 |
| -150 | 0.004 |
| -135 | 0.008 |
| -120 | 0.012 |
| -105 | 0.015 |
| -90 | 0.016 |
| -75 | 0.015 |
| -60 | 0.012 |
| -45 | 0.008 |
| -30 | 0.003 |
| -15 | 0.001 |
| 0 | 0.000 |
| 15 | 0.001 |
| 30 | 0.003 |
| 45 | 0.008 |
| 60 | 0.012 |
| 75 | 0.015 |
| 90 | 0.016 |
| 105 | 0.015 |
| 120 | 0.012 |
| 135 | 0.008 |
| 150 | 0.004 |
| 165 | 0.001 |
| 180 | 0.000 |